One bond to hydrogen stretched or pressed: computed positions (Å) and forces (kcal/mol/Å, ±0.2); atoms in the order of the SMILES, hydrogens last

| molecule | bond | relaxed length (Å) | length (Å) | force on H, away from its neighbour (kcal/mol/Å) | energy above the relaxed shape (kcal/mol) |
| --- | --- | --- | --- | --- | --- |
| OCC/C=C\[C@H]1C[C@H]1Cl | C6–H17 | 1.080 | 0.994 | 89.6 | 3.6 |
| CC(=O)N[C@H]1COCO1 | C8–H17 | 1.096 | 1.206 | -57.3 | 3.5 |

OCC/C=C\[C@H]1C[C@H]1Cl

20
positions, forces
O -1.210 -1.723 -0.686 -0.2 -0.4 0.3
C -0.087 -2.490 -0.296 -0.1 0.9 0.4
C 0.882 -1.692 0.574 -0.1 -0.3 0.4
C 1.461 -0.545 -0.196 0.0 0.9 -0.2
C 0.978 0.702 -0.230 0.5 0.7 -1.1
C -0.176 1.190 0.554 20.7 44.9 -70.5
C -0.469 2.673 0.597 -0.1 0.4 -1.4
C -1.378 1.761 -0.154 0.5 1.0 -0.7
Cl -1.402 1.799 -1.908 0.0 0.1 -0.1
H -0.894 -0.966 -1.189 0.1 0.2 -0.3
H 0.439 -2.883 -1.172 0.1 -0.2 -0.4
H -0.483 -3.334 0.266 0.0 -0.3 0.0
H 0.346 -1.347 1.459 -0.1 0.0 -0.2
H 1.680 -2.357 0.909 -0.2 0.1 0.0
H 2.306 -0.772 -0.835 -0.1 0.0 0.1
H 1.450 1.421 -0.889 0.1 -0.2 0.0
H -0.408 0.663 1.364 -20.9 -47.5 73.1
H 0.180 3.305 0.008 -0.5 -0.3 0.2
H -0.840 3.108 1.512 0.1 0.0 0.2
H -2.354 1.536 0.244 0.0 -0.2 0.2

CC(=O)N[C@H]1COCO1

18
positions, forces
C 0.957 1.413 -2.498 0.7 -0.3 -0.1
C 0.076 1.207 -1.294 -1.3 0.1 0.6
O -1.026 1.726 -1.189 1.2 -0.4 -0.1
N 0.566 0.405 -0.319 0.0 0.2 -0.6
C -0.179 0.196 0.902 -0.9 0.4 0.0
C -1.357 -0.760 0.730 -0.5 0.1 -0.2
O -0.763 -2.024 0.994 1.3 1.3 4.2
C 0.091 -1.753 2.062 -26.8 4.7 41.3
O 0.674 -0.480 1.803 -1.7 -3.5 1.8
H 1.217 2.467 -2.560 -0.1 0.3 0.0
H 0.393 1.155 -3.390 -0.1 0.0 -0.1
H 1.869 0.821 -2.462 -0.2 0.1 0.0
H 1.468 -0.029 -0.388 0.2 0.0 0.0
H -0.486 1.160 1.304 0.0 -0.1 -0.1
H -2.137 -0.541 1.466 0.4 -0.3 0.0
H -1.770 -0.753 -0.272 0.2 0.0 0.1
H -0.522 -1.698 3.099 29.3 -3.0 -49.2
H 0.872 -2.506 2.105 -1.6 0.4 2.3